# Electron affinities of radicals (calculated, isolated molecules, 298.15 K, ±0.5 kcal/mol)

radical	anion	electron affinity (kcal/mol)
[O]Cc1cc(O)[nH]n1	[O-]Cc1cc(O)[nH]n1	45.0
[O]c1cc(CO)n[nH]1	[O-]c1cc(CO)n[nH]1	57.2
OCC1=N[N]C(O)=C1	OCc1cc(O)[n-]n1	66.7
[O]Cc1cc(S)n[nH]1	[O-]Cc1cc(S)n[nH]1	63.3
OCc1cc([S])n[nH]1	OCc1cc([S-])n[nH]1	52.2
OCC1=CC(S)=N[N]1	OCc1cc(S)n[n-]1	71.7
[O]c1cc(Br)[nH]n1	[O-]c1cc(Br)[nH]n1	54.0
OC1=N[N]C(Br)=C1	Oc1cc(Br)[n-]n1	69.7